Relaxed molecules, calculated positions (nm). Atoms in the order of the SMILES, hydrogens last

{"atoms": ["C", "N", "C", "C", "C", "O", "C", "N", "O", "O", "H", "H", "H", "H", "H", "H", "H", "H", "H", "H"],
 "positions": [[-0.0943, -0.0074, 0.2402], [-0.016, 0.0473, 0.13], [-0.0355, 0.1917, 0.1194], [-0.0475, -0.0169, 0.0068], [0.0523, -0.0719, -0.0629], [0.1802, -0.0709, -0.019], [0.0354, -0.1397, -0.1932], [0.1007, -0.0617, -0.3048], [0.097, 0.0598, -0.2984], [0.1492, -0.127, -0.3956], [-0.0759, -0.1143, 0.2483], [-0.2019, 0.0088, 0.226], [-0.0642, 0.0407, 0.3331], [0.0242, 0.2303, 0.0371], [-0.0033, 0.2392, 0.2119], [-0.1406, 0.2175, 0.1017], [-0.1497, -0.0174, -0.0302], [0.1766, -0.0235, 0.0658], [0.0822, -0.2377, -0.1955], [-0.0695, -0.147, -0.2206]]}

Bonds of each atom but hydrogen, with their lengths:
C1: N2 0.1458, H11 0.1088, H12 0.1097, H13 0.1089
N2: C1 0.1458, C3 0.1461, C4 0.1425
C3: N2 0.1461, H14 0.1088, H15 0.1089, H16 0.1097
C4: N2 0.1425, C5 0.1336, H17 0.1087
C5: C4 0.1336, O6 0.1352, C7 0.1479
O6: C5 0.1352, H18 0.0972
C7: C5 0.1479, N8 0.1510, H19 0.1086, H20 0.1087
N8: C7 0.1510, O9 0.1217, O10 0.1219
O9: N8 0.1217
O10: N8 0.1219

Double bonds: C4=C5, N8=O9

C4=C5 Z: N2 and O6 on the same side

SMILES: CN(C)/C=C(\O)C[N+](=O)[O-]


{"atoms": ["C", "C", "C", "C", "C", "N", "P", "C", "C", "H", "H", "H", "H", "H", "H", "H", "H", "H", "H", "H", "H", "H", "H"],
 "positions": [[-0.1323, 0.1867, -0.0169], [-0.0227, 0.114, 0.0089], [-0.0227, 0.0033, 0.106], [-0.1071, -0.1009, 0.1068], [-0.2149, -0.1311, 0.0068], [-0.2068, -0.2658, -0.05], [0.1303, 0.1565, -0.083], [0.1798, -0.0107, -0.1415], [0.2499, 0.1737, 0.0559], [-0.2254, 0.1687, 0.0354], [-0.1299, 0.2665, -0.0899], [0.0553, 0.0054, 0.1813], [-0.0942, -0.1757, 0.1845], [-0.313, -0.1212, 0.0537], [-0.2118, -0.0592, -0.0748], [-0.2166, -0.3352, 0.0231], [-0.1151, -0.28, -0.0905], [0.1106, -0.0438, -0.2189], [0.2793, -0.0043, -0.1855], [0.1811, -0.0841, -0.0609], [0.2225, 0.2597, 0.117], [0.3487, 0.1924, 0.0139], [0.2553, 0.085, 0.1189]]}

Bonds of each atom but hydrogen, with their lengths:
C1: C2 0.1340, H10 0.1083, H11 0.1082
C2: C1 0.1340, C3 0.1473, P7 0.1835
C3: C2 0.1473, C4 0.1341, H12 0.1084
C4: C3 0.1341, C5 0.1501, H13 0.1086
C5: C4 0.1501, N6 0.1464, H14 0.1092, H15 0.1088
N6: C5 0.1464, H16 0.1013, H17 0.1012
P7: C2 0.1835, C8 0.1839, C9 0.1841
C8: P7 0.1839, H18 0.1090, H19 0.1090, H20 0.1090
C9: P7 0.1841, H21 0.1090, H22 0.1090, H23 0.1089

Double bonds: C1=C2, C3=C4

C3=C4 Z: C2 and C5 on the same side

SMILES: C=C(/C=C\CN)P(C)C